# Computed isomers of C13H16 (isolated molecules, 298.15 K, machine-learned potential, ±0.01 eV)

isomer: ΔH relative to the lowest isomer listed (eV)
- C=C(C)[C@H]1C[C@@H]1Cc1ccccc1: 0.000
- C=C(C)[C@H]1C[C@H]1Cc1ccccc1: 0.031